## Bond dissociation enthalpies of CC1CCCCC1 (methylcyclohexane) (calculated, gas phase, 298.15 K, machine-learned potential, ±1.8 kJ/mol)

bond: radicals formed; bond dissociation enthalpy (kJ/mol)
C-H: [CH2]C1CCCCC1 + [H] (hydrogen atom); 425.5
C-H: CC1[CH]CCCC1 + [H] (hydrogen atom); 415.2
C-H: CC1CC[CH]CC1 + [H] (hydrogen atom); 414.3
C-H: CC1C[CH]CCC1 + [H] (hydrogen atom); 414.0
C-H: C[C]1CCCCC1 + [H] (hydrogen atom); 406.9
C-C: [CH3] (methyl radical) + [CH]1CCCCC1; 373.7